Conformers (calculated, gas phase, atoms numbered as in the SMILES, hydrogens last, ±0.1 kcal/mol)

O=C(C#Cc1ccccc1)C1CCCCCC1:

conformer	shape	energy above the lowest (kcal/mol)
1	O1-C2-C11-C12 119°	0.00
2	O1-C2-C11-C12 -105°	0.00
3	O1-C2-C11-C12 -102°	0.37
4	O1-C2-C11-C12 -107°	0.43
5	O1-C2-C11-C12 126°	0.63

O=C(C#Cc1cnc2c(c1)CCCC2)NCCO:

conformer	shape	energy above the lowest (kcal/mol)
1	O1-C2-N15-C16 -6°; C2-N15-C16-C17 66°; N15-C16-C17-O18 -86°; C16-C17-O18-H34 46°; hydrogen bond O18-H···O1 1.88 Å	0.00
2	O1-C2-N15-C16 6°; C2-N15-C16-C17 -67°; N15-C16-C17-O18 86°; C16-C17-O18-H34 -45°; hydrogen bond O18-H···O1 1.88 Å	0.54
3	O1-C2-N15-C16 4°; C2-N15-C16-C17 -159°; N15-C16-C17-O18 -55°; C16-C17-O18-H34 -72°	1.36
4	O1-C2-N15-C16 -8°; C2-N15-C16-C17 -88°; N15-C16-C17-O18 -63°; C16-C17-O18-H34 170°	1.53
5	O1-C2-N15-C16 -5°; C2-N15-C16-C17 163°; N15-C16-C17-O18 55°; C16-C17-O18-H34 71°	1.65

O=C(C#Cc1nnno1)N[C@H]1CCCOCC1:

conformer	shape	energy above the lowest (kcal/mol)
1	O1-C2-N10-C11 5°; C2-N10-C11-C12 82°	0.00
2	O1-C2-N10-C11 3°; C2-N10-C11-C12 79°	0.15
3	O1-C2-N10-C11 -4°; C2-N10-C11-C12 152°	0.79
4	O1-C2-N10-C11 2°; C2-N10-C11-C12 76°	1.28
5	O1-C2-N10-C11 1°; C2-N10-C11-C12 156°	1.45

O=C(C#Cc1nnns1)c1nnno1:

conformer	shape	energy above the lowest (kcal/mol)
1	O1-C2-C10-N11 -180°	0.00
2	O1-C2-C10-N11 -177°	0.12
3	O1-C2-C10-N11 -1°	1.36
4	O1-C2-C10-N11 4°	1.79

O=C(C#Cn1cnnc1[N+](=O)[O-])S(=O)(=O)N[C@@H]1C[C@H](O)C1:

conformer	shape	energy above the lowest (kcal/mol)
1	N8-C9-N10-O11 2°; O1-C2-S13-O14 -130°; C2-S13-N16-C17 -74°; S13-N16-C17-C18 -161°; C18-C19-O20-H28 178°	0.00
2	N8-C9-N10-O11 -157°; O1-C2-S13-O14 -6°; C2-S13-N16-C17 95°; S13-N16-C17-C18 -140°; C18-C19-O20-H28 174°	0.87
3	N8-C9-N10-O11 -21°; O1-C2-S13-O14 160°; C2-S13-N16-C17 -72°; S13-N16-C17-C18 84°; C18-C19-O20-H28 98°	0.88
4	N8-C9-N10-O11 -1°; O1-C2-S13-O14 -125°; C2-S13-N16-C17 -70°; S13-N16-C17-C18 -72°; C18-C19-O20-H28 -49°	0.95
5	N8-C9-N10-O11 -179°; O1-C2-S13-O14 125°; C2-S13-N16-C17 71°; S13-N16-C17-C18 178°; C18-C19-O20-H28 176°	1.00

O=C(C#Cn1cnnc1[N+](=O)[O-])S(=O)(=O)N[C@@H]1C[C@@H](O)C1:

conformer	shape	energy above the lowest (kcal/mol)
1	N8-C9-N10-O11 -3°; O1-C2-S13-O14 -105°; C2-S13-N16-C17 72°; S13-N16-C17-C18 -102°; C18-C19-O20-H28 -71°	0.00
2	N8-C9-N10-O11 -1°; O1-C2-S13-O14 129°; C2-S13-N16-C17 70°; S13-N16-C17-C18 178°; C18-C19-O20-H28 168°	0.79
3	N8-C9-N10-O11 178°; O1-C2-S13-O14 -96°; C2-S13-N16-C17 70°; S13-N16-C17-C18 -179°; C18-C19-O20-H28 -76°	0.91
4	N8-C9-N10-O11 2°; O1-C2-S13-O14 -103°; C2-S13-N16-C17 73°; S13-N16-C17-C18 -99°; C18-C19-O20-H28 167°	1.03